A relaxed molecule: calculated positions (Å); atoms in the order of the SMILES, hydrogens last

C=CC/C=C/OCC(=C)B(O)O

C1: at (-3.783, 2.279, 1.518)
C2: at (-2.516, 2.564, 1.226)
C3: at (-1.331, 1.991, 1.947)
C4: at (-0.424, 1.229, 1.024)
C5: at (-0.192, -0.073, 1.191)
O6: at (0.592, -0.886, 0.430)
C7: at (1.228, -0.269, -0.693)
C8: at (2.026, -1.306, -1.429)
C9: at (3.275, -1.022, -1.815)
B10: at (1.389, -2.704, -1.760)
O11: at (1.986, -3.482, -2.706)
O12: at (0.273, -3.165, -1.133)
H13: at (-4.033, 1.599, 2.322)
H14: at (-4.601, 2.713, 0.963)
H15: at (-2.298, 3.244, 0.410)
H16: at (-0.768, 2.807, 2.411)
H17: at (-1.674, 1.340, 2.753)
H18: at (0.022, 1.774, 0.203)
H19: at (-0.635, -0.631, 2.006)
H20: at (1.865, 0.548, -0.346)
H21: at (0.449, 0.150, -1.338)
H22: at (3.748, -0.077, -1.570)
H23: at (3.849, -1.732, -2.392)
H24: at (1.540, -4.327, -2.792)
H25: at (0.013, -2.563, -0.427)

C4=C5 E: C3 and O6 on opposite sides